## Geometry and vibrations (calculated, isolated molecules, Å, at the energy minimum)

### C#CCNc1cccc(C2CC2)c1, C12H13N

Harmonic vibrations (cm^-1): 30, 52, 66, 156, 159, 173, 232, 263, 290, 341, 347, 436, 464, 506, 554, 587, 639, 646, 647, 667, 703, 729, 786, 794, 830, 857, 866, 878, 924, 931, 957, 980, 1006, 1012, 1051, 1064, 1074, 1122, 1133, 1133, 1193, 1197, 1207, 1235, 1269, 1306, 1337, 1355, 1377, 1406, 1460, 1475, 1491, 1514, 1531, 1550, 1641, 1662, 2170, 3066, 3107, 3144, 3148, 3153, 3168, 3177, 3193, 3212, 3231, 3244, 3463, 3591
Zero-point energy: 570 kJ/mol
Entropy at 298.15 K (vibrations below 60 cm^-1 counted as 60): 454.8 J/(mol K)
Rotational constants (GHz): 1.996, 0.383, 0.370

26
C12H13N
C 3.363 -1.870 -0.412
H 2.444 -2.387 1.541
C -3.599 2.137 1.798
H 1.195 1.525 -0.389
H -3.931 2.042 2.802
C -1.639 -0.321 -0.521
H -1.717 -2.438 -0.245
H -3.288 1.708 -1.376
N -1.306 2.080 -0.874
H 2.797 -2.628 -0.933
C -1.074 -1.570 -0.280
H -2.707 -0.237 -0.653
C -0.818 0.805 -0.568
H -2.892 3.379 -1.070
H 3.992 -1.435 1.673
C 1.121 -0.594 -0.104
C 0.288 -1.718 -0.074
H 3.100 0.258 0.101
C 3.150 -1.724 1.063
C 0.556 0.650 -0.353
H 4.349 -1.681 -0.807
C -2.719 2.364 -0.718
C -3.222 2.236 0.658
H -0.725 2.810 -0.495
C 2.584 -0.692 0.120
H 0.697 -2.701 0.117

### C#CCNc1cccc(CC)c1, C11H13N

Harmonic vibrations (cm^-1): 28, 42, 59, 131, 170, 185, 232, 252, 304, 328, 358, 414, 457, 501, 529, 587, 628, 643, 646, 667, 708, 735, 788, 798, 867, 887, 903, 924, 980, 988, 1012, 1030, 1083, 1093, 1103, 1131, 1185, 1212, 1264, 1280, 1302, 1340, 1355, 1364, 1382, 1411, 1471, 1493, 1496, 1503, 1513, 1515, 1549, 1644, 1660, 2169, 3035, 3042, 3063, 3083, 3107, 3114, 3118, 3169, 3178, 3185, 3198, 3461, 3595
Zero-point energy: 554 kJ/mol
Entropy at 298.15 K (vibrations below 60 cm^-1 counted as 60): 451.7 J/(mol K)
Rotational constants (GHz): 1.209, 0.715, 0.509

25
C11H13N
C 0.461 -0.755 2.174
C 0.193 -2.051 1.741
C -0.850 -1.192 -0.259
C -1.675 -0.419 -2.447
C 0.665 0.388 -3.467
C -0.396 0.039 -3.014
H 0.513 1.782 2.886
H -0.675 -3.282 0.213
H -0.394 2.405 1.520
C -0.455 -2.273 0.538
H 0.489 -2.896 2.348
H 1.959 3.232 1.459
C 1.720 2.214 1.154
H -2.301 -0.810 -3.247
C 0.080 0.328 1.390
H 0.966 -0.588 3.116
N -1.558 -1.450 -1.437
H -0.840 0.955 -0.433
C 0.421 1.735 1.801
H -2.207 0.434 -2.026
H 2.549 1.567 1.438
C -0.569 0.102 0.175
H 1.638 2.191 0.067
H 1.600 0.697 -3.863
H -1.334 -2.350 -1.828

### C#CCNc1cccc(Cl)c1, C9H8ClN

Harmonic vibrations (cm^-1): 41, 55, 165, 173, 189, 247, 298, 346, 400, 423, 444, 501, 562, 614, 630, 651, 671, 692, 696, 783, 856, 878, 883, 927, 980, 1010, 1020, 1092, 1113, 1139, 1184, 1264, 1293, 1316, 1351, 1379, 1458, 1493, 1509, 1541, 1631, 1652, 2171, 3065, 3110, 3177, 3199, 3223, 3224, 3462, 3597
Zero-point energy: 381 kJ/mol
Entropy at 298.15 K (vibrations below 60 cm^-1 counted as 60): 418.9 J/(mol K)
Rotational constants (GHz): 1.348, 0.660, 0.499

19
C9H8ClN
C -0.565 -0.264 -0.272
C -1.453 2.347 0.279
C -0.213 2.111 -0.289
H -0.653 -2.251 -0.007
H 1.561 -1.322 -1.682
C 0.250 0.830 -0.563
C 1.206 -1.887 -0.820
H 1.261 -2.938 -1.096
C -1.821 -0.041 0.306
C 2.784 -1.424 1.290
N -0.189 -1.570 -0.586
C -2.251 1.246 0.577
C 2.089 -1.636 0.328
Cl 0.818 3.454 -0.663
H 3.397 -1.229 2.134
H 1.236 0.708 -0.983
H -1.777 3.355 0.487
H -3.222 1.398 1.026
H -2.457 -0.887 0.533

### C#CCNc1cccc(N(C)C)c1, C11H14N2

Harmonic vibrations (cm^-1): 37, 50, 66, 132, 157, 170, 179, 217, 246, 286, 298, 341, 389, 418, 454, 474, 516, 554, 584, 629, 647, 648, 666, 694, 721, 766, 830, 846, 886, 922, 972, 980, 1008, 1048, 1086, 1103, 1132, 1135, 1156, 1190, 1199, 1269, 1280, 1286, 1344, 1366, 1374, 1388, 1448, 1471, 1488, 1494, 1497, 1506, 1511, 1526, 1539, 1557, 1638, 1661, 2168, 2982, 2987, 3060, 3082, 3090, 3104, 3132, 3141, 3175, 3192, 3232, 3241, 3460, 3597
Zero-point energy: 599 kJ/mol
Entropy at 298.15 K (vibrations below 60 cm^-1 counted as 60): 473.7 J/(mol K)
Rotational constants (GHz): 1.122, 0.580, 0.427

27
C11H14N2
H -0.185 3.399 1.654
H 3.625 -2.604 0.180
H 0.433 -0.971 -2.300
H -0.908 -0.748 -3.442
C 1.682 -2.475 1.341
C -0.354 -0.214 0.348
H -0.400 -2.716 1.509
C -0.062 0.023 1.688
C 0.434 -2.358 2.113
H -1.517 2.490 -2.535
H 0.490 -3.015 2.980
C -0.003 1.336 2.165
H 0.223 1.523 3.206
C -0.615 0.847 -0.536
H 0.180 2.096 -2.858
N 0.135 -1.026 2.593
H -0.709 3.005 -0.695
N -0.946 0.589 -1.862
C -0.836 1.685 -2.803
H -1.121 1.327 -3.788
C -0.631 -0.721 -2.391
C 2.715 -2.545 0.723
C -0.240 2.381 1.291
C -0.541 2.160 -0.048
H -1.207 -1.491 -1.881
H 0.718 -0.753 3.368
H -0.358 -1.226 -0.020

### C#CCNc1cccc(OC(C)=O)c1, C11H11NO2

Harmonic vibrations (cm^-1): 18, 37, 52, 65, 89, 114, 169, 197, 249, 269, 317, 332, 369, 440, 457, 503, 539, 568, 596, 623, 634, 650, 669, 681, 696, 769, 786, 849, 874, 904, 925, 962, 979, 1013, 1025, 1045, 1070, 1092, 1126, 1178, 1201, 1252, 1265, 1304, 1322, 1355, 1379, 1408, 1472, 1481, 1487, 1495, 1517, 1547, 1644, 1666, 1823, 2170, 3063, 3067, 3108, 3142, 3175, 3182, 3199, 3218, 3226, 3462, 3594
Zero-point energy: 515 kJ/mol
Entropy at 298.15 K (vibrations below 60 cm^-1 counted as 60): 492.7 J/(mol K)
Rotational constants (GHz): 1.008, 0.450, 0.354

25
C11H11NO2
H -0.314 1.654 3.133
C 0.625 -1.631 -3.838
H 0.030 -3.138 -0.010
C -0.015 -1.579 -2.484
C 0.351 2.817 1.569
H -2.704 3.379 -0.508
N 0.303 1.590 2.340
C 0.080 -2.175 0.472
C 0.196 0.361 1.685
C -1.831 3.235 0.079
H -0.476 -0.652 3.456
O 0.891 -1.150 -1.561
H 1.240 2.806 0.938
H -0.589 -2.863 2.386
H 1.477 -2.308 -3.813
H 0.480 3.640 2.269
H -0.103 -1.969 -4.566
C -0.268 -2.008 1.809
C -0.212 -0.763 2.412
H 0.996 -0.644 -4.105
C 0.532 0.207 0.339
C 0.472 -1.053 -0.235
H 0.829 1.041 -0.277
O -1.151 -1.862 -2.229
C -0.838 3.065 0.739

### C#CCNc1cccc(OC)c1, C10H11NO

Harmonic vibrations (cm^-1): 43, 53, 88, 170, 180, 216, 249, 277, 282, 335, 383, 454, 459, 502, 575, 584, 627, 646, 647, 667, 696, 742, 769, 851, 853, 916, 927, 972, 1007, 1028, 1095, 1101, 1131, 1183, 1185, 1210, 1240, 1272, 1305, 1334, 1370, 1382, 1469, 1486, 1498, 1505, 1513, 1522, 1550, 1642, 1667, 2170, 3022, 3066, 3090, 3108, 3155, 3176, 3195, 3216, 3229, 3461, 3598
Zero-point energy: 493 kJ/mol
Entropy at 298.15 K (vibrations below 60 cm^-1 counted as 60): 441.5 J/(mol K)
Rotational constants (GHz): 1.469, 0.607, 0.482

23
C10H11NO
H 0.710 0.193 1.326
N 0.567 -2.343 0.348
H -0.537 -0.096 -3.433
H -0.772 3.711 -0.825
C -0.053 -1.207 -1.682
H -0.263 2.108 -2.373
C 0.588 -2.363 1.797
H 0.946 3.711 -1.291
H -2.690 -1.474 3.356
H 1.369 -1.690 2.150
O 0.440 2.414 0.248
C -0.255 -0.041 -2.391
C -1.754 -1.728 2.925
H 0.443 4.419 0.260
C 0.312 -1.147 -0.328
C 0.251 3.626 -0.454
H 0.057 -3.118 -0.043
H 0.879 -3.365 2.109
C -0.099 1.213 -1.796
C 0.459 0.092 0.281
C 0.261 1.263 -0.455
C -0.690 -2.009 2.433
H -0.168 -2.170 -2.162